# Bond strengths (calculated, isolated molecules, 298.15 K, ±0.5 kcal/mol)

## CC(C)c1nccc(C=O)n1

bond	radicals formed	bond dissociation enthalpy (kcal/mol)
C-C	methyl radical ([CH3]) + C[CH]c1nccc(C=O)n1	77.7
C-H	C[C](C)c1nccc(C=O)n1 + hydrogen atom ([H])	85.5
C-C	CC(C)c1n[c]ccn1 + formyl radical ([CH]=O)	91.4
C-H	CC(C)c1nccc([C]=O)n1 + hydrogen atom ([H])	93.7
C-C	isopropyl radical (C[CH]C) + O=Cc1ccn[c]n1	101.4
C-H	[CH2]C(C)c1nccc(C=O)n1 + hydrogen atom ([H])	102.4
C-H	CC(C)c1n[c]cc(C=O)n1 + hydrogen atom ([H])	106.6
C-H	CC(C)c1nc[c]c(C=O)n1 + hydrogen atom ([H])	116.4

## C=CCN=NC

bond	radicals formed	bond dissociation enthalpy (kcal/mol)
C-N	allyl radical ([CH2]C=C) + CN=[N]	38.8
C-N	C=CCN=[N] + methyl radical ([CH3])	53.2
C-H	C=C[CH]N=NC + hydrogen atom ([H])	76.1
C-C	vinyl radical ([CH]=C) + [CH2]N=NC	88.0
C-H	[CH2]N=NCC=C + hydrogen atom ([H])	89.2
C-H	C=[C]CN=NC + hydrogen atom ([H])	108.8
C-H	[CH]=CCN=NC + hydrogen atom ([H])	111.7

## CC1CCSC1CC1CSc2c(C(F)F)ncnc21

bond	radicals formed	bond dissociation enthalpy (kcal/mol)
C-C	[CH2]C1SCCC1C + FC(F)c1ncnc2c1SC[CH]2	76.2
C-H	CC1CCSC1C[C]1CSc2c1ncnc2C(F)F + hydrogen atom ([H])	82.2
C-C	CC1[CH]SCC1 + [CH2]C1CSc2c(C(F)F)ncnc21	83.0
C-C	methyl radical ([CH3]) + FC(F)c1ncnc2c1SCC2CC1[CH]CCS1	88.8
C-H	CC1CCS[C]1CC1CSc2c(C(F)F)ncnc21 + hydrogen atom ([H])	89.9
C-H	CC1CCSC1CC1[CH]Sc2c(C(F)F)ncnc21 + hydrogen atom ([H])	91.7
C-H	CC1C[CH]SC1CC1CSc2c(C(F)F)ncnc21 + hydrogen atom ([H])	92.8
C-H	CC1CCSC1CC1CSc2c([C](F)F)ncnc21 + hydrogen atom ([H])	94.0
C-H	C[C]1CCSC1CC1CSc2c(C(F)F)ncnc21 + hydrogen atom ([H])	97.3
C-H	CC1[CH]CSC1CC1CSc2c(C(F)F)ncnc21 + hydrogen atom ([H])	98.8
C-H	CC1CCSC1[CH]C1CSc2c(C(F)F)ncnc21 + hydrogen atom ([H])	98.9
C-C	CC1CCSC1CC1CSc2[c]ncnc21 + F[CH]F	101.0
C-H	[CH2]C1CCSC1CC1CSc2c(C(F)F)ncnc21 + hydrogen atom ([H])	101.6
C-F	CC1CCSC1CC1CSc2c([CH]F)ncnc21 + fluorine atom ([F])	107.1
C-H	CC1CCSC1CC1CSc2c(C(F)F)n[c]nc21 + hydrogen atom ([H])	109.9

## NCCc1cccc([N+](=O)[O-])c1

bond	radicals formed	bond dissociation enthalpy (kcal/mol)
C-C	[CH2]N + [CH2]c1cccc([N+](=O)[O-])c1	71.6
C-N	NCCc1c[c]ccc1 + O=[N+][O-]	73.7
C-N	amino radical ([NH2]) + [CH2]Cc1cccc([N+](=O)[O-])c1	86.8
C-H	NC[CH]c1cccc([N+](=O)[O-])c1 + hydrogen atom ([H])	89.7
C-H	N[CH]Cc1cccc([N+](=O)[O-])c1 + hydrogen atom ([H])	92.1
N-H	[NH]CCc1cccc([N+](=O)[O-])c1 + hydrogen atom ([H])	100.1
C-C	[CH2]CN + O=[N+]([O-])c1c[c]ccc1	105.0
C-H	NCCc1c[c]cc([N+](=O)[O-])c1 + hydrogen atom ([H])	113.3
C-H	NCCc1[c]ccc([N+](=O)[O-])c1 + hydrogen atom ([H])	113.4
C-H	NCCc1[c]c([N+](=O)[O-])ccc1 + hydrogen atom ([H])	115.2
C-H	NCCc1cc[c]c([N+](=O)[O-])c1 + hydrogen atom ([H])	115.7

## CCc1cccc2ccc(C3CC3)cc12

bond	radicals formed	bond dissociation enthalpy (kcal/mol)
C-C	methyl radical ([CH3]) + [CH2]c1cccc2ccc(C3CC3)cc12	76.2
C-H	C[CH]c1cccc2ccc(C3CC3)cc12 + hydrogen atom ([H])	86.6
C-H	CCc1cccc2ccc([C]3CC3)cc12 + hydrogen atom ([H])	96.7
C-H	[CH2]Cc1cccc2ccc(C3CC3)cc12 + hydrogen atom ([H])	101.2
C-C	ethyl radical ([CH2]C) + [c]1cccc2ccc(C3CC3)cc12	102.0
C-H	CCc1cccc2ccc(C3[CH]C3)cc12 + hydrogen atom ([H])	108.2
C-H	CCc1cccc2ccc(C3CC3)[c]c12 + hydrogen atom ([H])	111.5
C-H	CCc1cccc2c[c]c(C3CC3)cc12 + hydrogen atom ([H])	112.1
C-H	CCc1[c]ccc2ccc(C3CC3)cc12 + hydrogen atom ([H])	112.4
C-H	CCc1c[c]cc2ccc(C3CC3)cc12 + hydrogen atom ([H])	112.6
C-H	CCc1cccc2[c]cc(C3CC3)cc12 + hydrogen atom ([H])	112.7
C-C	CCc1cccc2cc[c]cc12 + [CH]1CC1	112.9
C-H	CCc1cc[c]c2ccc(C3CC3)cc12 + hydrogen atom ([H])	113.1

## CC(C)c1cccnc1N

bond	radicals formed	bond dissociation enthalpy (kcal/mol)
C-C	methyl radical ([CH3]) + C[CH]c1cccnc1N	75.4
C-H	C[C](C)c1cccnc1N + hydrogen atom ([H])	88.8
N-H	CC(C)c1cccnc1[NH] + hydrogen atom ([H])	93.3
C-C	isopropyl radical (C[CH]C) + Nc1[c]cccn1	100.4
C-H	[CH2]C(C)c1cccnc1N + hydrogen atom ([H])	102.2
C-N	CC(C)c1[c]nccc1 + amino radical ([NH2])	103.2
C-H	CC(C)c1cc[c]nc1N + hydrogen atom ([H])	107.7
C-H	CC(C)c1[c]ccnc1N + hydrogen atom ([H])	111.1
C-H	CC(C)c1c[c]cnc1N + hydrogen atom ([H])	114.1